Computed bonds broken and formed (isolated molecules, 298.15 K, bond dissociation enthalpies in kJ/mol, ±2 kJ/mol)

CC(C)(C)C(O)S + BrBr (bromine) → CBr (bromomethane) + CC(C)(Br)C(O)S; broken C-C in CC(C)(C)C(O)S 358.1, Br-Br in BrBr (bromine) 192.5; formed C-Br in CBr (bromomethane) 293.5, C-Br in CC(C)(Br)C(O)S 286.8; ΔH 550.6 - 580.3 = -29.7 kJ/mol